Conformers of FC(F)[C@@]12C[C@@H](F)N[C@H]3CCC[C@@H]3[C@@H]1CCCS2 (computed, isolated molecules, atoms numbered as in the SMILES, hydrogens last, ±0.4 kJ/mol)

{"conformer": "1", "shape": "F1-C2-C4-C5 49°", "relative_energy_kj_per_mol": 0.00}
{"conformer": "2", "shape": "F1-C2-C4-C5 168°", "relative_energy_kj_per_mol": 3.92}
{"conformer": "3", "shape": "F1-C2-C4-C5 180°; C2 on C4 axial; C5 on C4 equatorial; C13 on C14 axial", "relative_energy_kj_per_mol": 9.19}
{"conformer": "4", "shape": "F1-C2-C4-C5 53°", "relative_energy_kj_per_mol": 11.23}
{"conformer": "5", "shape": "F1-C2-C4-C5 -62°; C2 on C4 axial; C5 on C4 equatorial; C13 on C14 axial", "relative_energy_kj_per_mol": 15.63}